# Calculated conformers (isolated molecules, atoms numbered as in the SMILES, hydrogens last, ±0.1 kcal/mol)

## C=C(CO/C=C/Br)c1ccc(C#N)cc1

| conformer | shape | energy above the lowest (kcal/mol) |
| --- | --- | --- |
| 1 | C1-C2-C3-O4 -127°; C2-C3-O4-C5 -177°; C3-O4-C5-C6 -1°; C1-C2-C8-C9 -151° | 0.00 |
| 2 | C1-C2-C3-O4 143°; C2-C3-O4-C5 -69°; C3-O4-C5-C6 -1°; C1-C2-C8-C9 -35° | 0.03 |
| 3 | C1-C2-C3-O4 -102°; C2-C3-O4-C5 -179°; C3-O4-C5-C6 0°; C1-C2-C8-C9 -28° | 0.10 |
| 4 | C1-C2-C3-O4 3°; C2-C3-O4-C5 -180°; C3-O4-C5-C6 -1°; C1-C2-C8-C9 -38° | 0.45 |
| 5 | C1-C2-C3-O4 -13°; C2-C3-O4-C5 -79°; C3-O4-C5-C6 6°; C1-C2-C8-C9 -148° | 0.72 |

## C=C(CO/C=C\Br)c1ccc(C#N)cc1

| conformer | shape | energy above the lowest (kcal/mol) |
| --- | --- | --- |
| 1 | C1-C2-C3-O4 111°; C2-C3-O4-C5 -68°; C3-O4-C5-C6 160°; C1-C2-C8-C9 -147° | 0.00 |
| 2 | C1-C2-C3-O4 -135°; C2-C3-O4-C5 63°; C3-O4-C5-C6 -154°; C1-C2-C8-C9 29° | 0.20 |
| 3 | C1-C2-C3-O4 -133°; C2-C3-O4-C5 65°; C3-O4-C5-C6 -143°; C1-C2-C8-C9 -145° | 0.23 |
| 4 | C1-C2-C3-O4 -106°; C2-C3-O4-C5 -179°; C3-O4-C5-C6 158°; C1-C2-C8-C9 -35° | 0.92 |

## C1CCCc2[nH]nnc2CC1

| conformer | shape | energy above the lowest (kcal/mol) |
| --- | --- | --- |
| 1 | differs in other angles | 0.00 |
| 2 | differs in other angles | 1.57 |
| 3 | differs in other angles | 2.84 |

## O=C[C@]1(Cl)C[C@@H](COc2ccccc2)C[C@H]1[N+](=O)[O-]

| conformer | shape | energy above the lowest (kcal/mol) |
| --- | --- | --- |
| 1 | O1-C2-C3-Cl4 174°; C5-C6-C7-O8 -64°; C6-C7-O8-C9 179°; C7-O8-C9-C10 -180°; C15-C16-N17-O18 168° | 0.00 |
| 2 | O1-C2-C3-Cl4 -128°; C5-C6-C7-O8 -178°; C6-C7-O8-C9 -179°; C7-O8-C9-C10 -180°; C15-C16-N17-O18 43° | 0.16 |
| 3 | O1-C2-C3-Cl4 172°; C5-C6-C7-O8 180°; C6-C7-O8-C9 179°; C7-O8-C9-C10 0°; C15-C16-N17-O18 -17° | 0.34 |
| 4 | O1-C2-C3-Cl4 172°; C5-C6-C7-O8 60°; C6-C7-O8-C9 -180°; C7-O8-C9-C10 -178°; C15-C16-N17-O18 171° | 0.72 |
| 5 | O1-C2-C3-Cl4 -129°; C5-C6-C7-O8 -58°; C6-C7-O8-C9 -77°; C7-O8-C9-C10 174°; C15-C16-N17-O18 -139° | 0.96 |

## O=C[C@]1(Cl)C[C@@H](COc2ccccc2)C[C@@H]1[N+](=O)[O-]

| conformer | shape | energy above the lowest (kcal/mol) |
| --- | --- | --- |
| 1 | O1-C2-C3-Cl4 147°; C5-C6-C7-O8 63°; C6-C7-O8-C9 180°; C7-O8-C9-C10 0°; C15-C16-N17-O18 -70° | 0.00 |
| 2 | O1-C2-C3-Cl4 148°; C5-C6-C7-O8 -59°; C6-C7-O8-C9 179°; C7-O8-C9-C10 -179°; C15-C16-N17-O18 107° | 1.79 |
| 3 | O1-C2-C3-Cl4 -102°; C5-C6-C7-O8 59°; C6-C7-O8-C9 180°; C7-O8-C9-C10 -180°; C15-C16-N17-O18 -80° | 1.84 |
| 4 | O1-C2-C3-Cl4 -103°; C5-C6-C7-O8 179°; C6-C7-O8-C9 -179°; C7-O8-C9-C10 0°; C15-C16-N17-O18 -81° | 2.21 |
| 5 | O1-C2-C3-Cl4 -102°; C5-C6-C7-O8 -62°; C6-C7-O8-C9 178°; C7-O8-C9-C10 2°; C15-C16-N17-O18 -83° | 2.27 |

## O=S(=O)(N[C@H]1CCCNCC1)c1cccc2ccnnc12

| conformer | shape | energy above the lowest (kcal/mol) |
| --- | --- | --- |
| 1 | O1-S2-N4-C5 43°; S2-N4-C5-C6 105°; O1-S2-C12-C13 13° | 0.00 |
| 2 | O1-S2-N4-C5 -179°; S2-N4-C5-C6 141°; O1-S2-C12-C13 -115°; hydrogen bond N4-H···N20 2.26 Å | 0.16 |
| 3 | O1-S2-N4-C5 171°; S2-N4-C5-C6 87°; O1-S2-C12-C13 -114°; hydrogen bond N4-H···N20 2.28 Å | 1.05 |
| 4 | O1-S2-N4-C5 -180°; S2-N4-C5-C6 143°; O1-S2-C12-C13 -114°; hydrogen bond N4-H···N20 2.26 Å | 1.42 |
| 5 | O1-S2-N4-C5 -46°; S2-N4-C5-C6 107°; O1-S2-C12-C13 -16° | 1.59 |